Computed conformers of C[C@H]1[C@H](Br)[C@](C)(CO)[C@@H](F)[C@]2(P(C)C)CCC[C@@H]12 (gas phase, atoms numbered as in the SMILES, hydrogens last, from a machine-learned potential, ±0.1 kcal/mol)

conformer: shape | relative energy (kcal/mol)
1: C3-C5-C7-O8 -53°; C5-C7-O8-H29 82°; C9-C11-P12-C13 -167° | 0.00
2: C3-C5-C7-O8 -57°; C5-C7-O8-H29 170°; C9-C11-P12-C13 -66° | 1.28
3: C3-C5-C7-O8 50°; C5-C7-O8-H29 -83°; C9-C11-P12-C13 -59°; C1 on C2 axial; Br4 on C3 axial; C6 on C5 axial; C7 on C5 equatorial; F10 on C9 equatorial; P12 on C11 axial; C15 on C11 equatorial; C17 on C18 equatorial | 2.38
4: C3-C5-C7-O8 -173°; C5-C7-O8-H29 -70°; C9-C11-P12-C13 -172° | 2.68
5: C3-C5-C7-O8 -174°; C5-C7-O8-H29 -167°; C9-C11-P12-C13 -72° | 3.29